Proton affinities, calculated (gas phase, 298.15 K, machine-learned potential, ±2 kJ/mol)

NC(N)c1ccccc1:

| ion formed | atom | proton affinity (kJ/mol) |
| --- | --- | --- |
| NC([NH3+])c1ccccc1 | N | 937 |

Cc1cccc(C(=O)NCCN)c1:

| ion formed | atom | proton affinity (kJ/mol) |
| --- | --- | --- |
| Cc1cccc(C(=O)NCC[NH3+])c1 | N | 981 |
| Cc1cccc(C(=[OH+])NCCN)c1 | O | 944 |

O=C(Nc1ccncc1)C(C(=O)C1CCCC1)c1ccccc1:

| ion formed | atom | proton affinity (kJ/mol) |
| --- | --- | --- |
| O=C(Nc1cc[nH+]cc1)C(C(=O)C1CCCC1)c1ccccc1 | N | 989 |
| O=C(C1CCCC1)C(C(=[OH+])Nc1ccncc1)c1ccccc1 | O | 914 |